# Calculated bond dissociation enthalpies of CC(=O)C1CCC(C=O)CC1C(C)C (isolated molecules, 298.15 K, ±0.6 kcal/mol)

| bond | radicals formed | bond dissociation enthalpy (kcal/mol) |
| --- | --- | --- |
| C-H | [CH2]C(C)C1CC(C=O)CCC1C(C)=O + [H] | 101.3 |
| C-H | CC(=O)C1C[CH]C(C=O)CC1C(C)C + [H] | 99.3 |
| C-H | CC(=O)C1[CH]CC(C=O)CC1C(C)C + [H] | 99.2 |
| C-H | CC(=O)C1CCC(C=O)[CH]C1C(C)C + [H] | 98.7 |
| C-H | CC(=O)C1CCC(C=O)C[C]1C(C)C + [H] | 97.6 |
| C-H | [CH2]C(=O)C1CCC(C=O)CC1C(C)C + [H] | 95.9 |
| C-H | C[C](C)C1CC(C=O)CCC1C(C)=O + [H] | 95.5 |
| C-H | CC(=O)[C]1CCC(C=O)CC1C(C)C + [H] | 92.9 |
| C-H | CC(=O)C1CCC([C]=O)CC1C(C)C + [H] | 89.2 |
| C-C | C[CH]C1CC(C=O)CCC1C(C)=O + [CH3] | 87.5 |
| C-H | CC(=O)C1CC[C](C=O)CC1C(C)C + [H] | 87.5 |
| C-C | CC(=O)C1[CH]CC(C=O)CC1 + C[CH]C | 86.4 |
| C-C | [CH3] + CC(C)C1CC(C=O)CCC1[C]=O | 84.6 |
| C-C | CC(=O)C1CC[CH]CC1C(C)C + [CH]=O | 83.1 |
| C-C | C[C]=O + CC(C)C1[CH]CCC(C=O)C1 | 82.0 |